Bond dissociation enthalpies of COCOCOCc1ccncc1, computed (gas phase, 298.15 K, machine-learned potential, ±0.02 eV)

| bond | radicals formed | bond dissociation enthalpy (eV) |
| --- | --- | --- |
| C-O | COCOC[O] + [CH2]c1ccncc1 | 3.155 |
| C-O | [CH3] + [O]COCOCc1ccncc1 | 3.603 |
| C-H | COCOCO[CH]c1ccncc1 + [H] | 3.617 |
| C-O | [CH2]OC + [O]COCc1ccncc1 | 3.810 |
| C-O | COC[O] + [CH2]OCc1ccncc1 | 3.830 |
| C-O | [CH2]OCOC + [O]Cc1ccncc1 | 3.870 |
| C-O | C[O] + [CH2]OCOCc1ccncc1 | 3.872 |
| C-H | CO[CH]OCOCc1ccncc1 + [H] | 4.234 |
| C-H | [CH2]OCOCOCc1ccncc1 + [H] | 4.237 |
| C-H | COCO[CH]OCc1ccncc1 + [H] | 4.291 |
| C-C | [CH2]OCOCOC + [c]1ccncc1 | 4.313 |
| C-H | COCOCOCc1c[c]ncc1 + [H] | 4.657 |
| C-H | COCOCOCc1[c]cncc1 + [H] | 4.900 |